Conformers of CP(C)[C@@H]1C[C@H](C(=O)OCO)CO1 (calculated, isolated molecules, atoms numbered as in the SMILES, hydrogens last, machine-learned potential, ±0.4 kJ/mol)

conformer: shape, ΔE (kJ/mol)
1: C1-P2-C4-C5 174°; C5-C6-C7-O8 -52°; C6-C7-O9-C10 -180°; C7-O9-C10-O11 -68°; O9-C10-O11-H26 74°; hydrogen bond O11-H···O8 2.21 Å, 0.0
2: C1-P2-C4-C5 175°; C5-C6-C7-O8 -56°; C6-C7-O9-C10 180°; C7-O9-C10-O11 67°; O9-C10-O11-H26 -74°; hydrogen bond O11-H···O8 2.20 Å, 0.2
3: C1-P2-C4-C5 75°; C5-C6-C7-O8 115°; C6-C7-O9-C10 179°; C7-O9-C10-O11 -67°; O9-C10-O11-H26 74°; hydrogen bond O11-H···O8 2.21 Å, 2.8
4: C1-P2-C4-C5 -69°; C5-C6-C7-O8 -22°; C6-C7-O9-C10 178°; C7-O9-C10-O11 -67°; O9-C10-O11-H26 74°; hydrogen bond O11-H···O8 2.21 Å, 3.0